Acidities, calculated (isolated molecules, 298.15 K, ±2 kJ/mol)

**COC(=O)C1CC(=O)NC1=O**

ion formed: atom, deprotonation enthalpy (kJ/mol)
COC(=O)[C-]1CC(=O)NC1=O: C, 1407
COC(=O)C1CC(=O)[N-]C1=O: N, 1409
COC(=O)C1[CH-]C(=O)NC1=O: C, 1480

**COC1C(=O)NC(=O)C1N**

COC1C(=O)[N-]C(=O)C1N: N, 1412
COC1C(=O)NC(=O)[C-]1N: C, 1487
CO[C-]1C(=O)NC(=O)C1N: C, 1496
COC1C(=O)NC(=O)C1[NH-]: N, 1567